Bond strengths (computed, gas phase, 298.15 K, ±2 kJ/mol)

CCCNc1cccc(OC)c1:

bond	radicals formed	bond dissociation enthalpy (kJ/mol)
C-H	CCCNc1[c]ccc(OC)c1 + [H]	475
C-H	CCCNc1cc[c]c(OC)c1 + [H]	475
C-H	CCCNc1[c]c(OC)ccc1 + [H]	471
C-H	CCCNc1c[c]cc(OC)c1 + [H]	469
C-O	CCCNc1c[c]ccc1 + C[O]	424
C-H	[CH2]CCNc1cccc(OC)c1 + [H]	422
C-N	CCC[NH] + COc1c[c]ccc1	419
C-H	C[CH]CNc1cccc(OC)c1 + [H]	414
C-H	[CH2]Oc1cccc(NCCC)c1 + [H]	407
C-H	CC[CH]Nc1cccc(OC)c1 + [H]	380
C-C	[CH3] + [CH2]CNc1cccc(OC)c1	374
N-H	CCC[N]c1cccc(OC)c1 + [H]	366
C-C	[CH2]C + [CH2]Nc1cccc(OC)c1	334
C-N	[CH2]CC + COc1cccc([NH])c1	303
C-O	CCCNc1cccc([O])c1 + [CH3]	266

CCCNc1cccc([N+](=O)[O-])c1:

bond	radicals formed	bond dissociation enthalpy (kJ/mol)
C-H	CCCNc1cc[c]c([N+](=O)[O-])c1 + [H]	487
C-H	CCCNc1[c]c([N+](=O)[O-])ccc1 + [H]	482
C-H	CCCNc1[c]ccc([N+](=O)[O-])c1 + [H]	474
C-H	CCCNc1c[c]cc([N+](=O)[O-])c1 + [H]	473
C-N	CCC[NH] + O=[N+]([O-])c1c[c]ccc1	428
C-H	[CH2]CCNc1cccc([N+](=O)[O-])c1 + [H]	426
C-H	C[CH]CNc1cccc([N+](=O)[O-])c1 + [H]	415
C-H	CC[CH]Nc1cccc([N+](=O)[O-])c1 + [H]	383
C-C	[CH3] + [CH2]CNc1cccc([N+](=O)[O-])c1	377
N-H	CCC[N]c1cccc([N+](=O)[O-])c1 + [H]	376
C-C	[CH2]C + [CH2]Nc1cccc([N+](=O)[O-])c1	339
C-N	[CH2]CC + [NH]c1cccc([N+](=O)[O-])c1	318
C-N	CCCNc1c[c]ccc1 + O=[N+][O-]	311

CCCNc1ccccc1:

bond	radicals formed	bond dissociation enthalpy (kJ/mol)
C-H	CCCNc1cc[c]cc1 + [H]	476
C-H	CCCNc1[c]cccc1 + [H]	471
C-H	CCCNc1c[c]ccc1 + [H]	469
C-H	[CH2]CCNc1ccccc1 + [H]	422
C-N	CCC[NH] + [c]1ccccc1	419
C-H	C[CH]CNc1ccccc1 + [H]	416
C-H	CC[CH]Nc1ccccc1 + [H]	380
C-C	[CH3] + [CH2]CNc1ccccc1	376
N-H	CCC[N]c1ccccc1 + [H]	368
C-C	[CH2]C + [CH2]Nc1ccccc1	335
C-N	[CH2]CC + [NH]c1ccccc1	306